Computed bond dissociation enthalpies (isolated molecules, 298.15 K, from a machine-learned potential, ±2 kJ/mol)

**C=C(Oc1nccc(O)c1Cl)C(=O)O**

bond	radicals formed	bond dissociation enthalpy (kJ/mol)
C-O	C=C(Oc1ncc[c]c1Cl)C(=O)O + [OH]	487.8
C-H	C=C(Oc1nc[c]c(O)c1Cl)C(=O)O + [H]	487.6
C-H	[CH]=C(Oc1nccc(O)c1Cl)C(=O)O + [H]	480.2
O-H	C=C(Oc1nccc(O)c1Cl)C([O])=O + [H]	461.4
C-H	C=C(Oc1n[c]cc(O)c1Cl)C(=O)O + [H]	457.5
C-O	C=C([C]=O)Oc1nccc(O)c1Cl + [OH]	454.8
C-C	C=[C]Oc1nccc(O)c1Cl + O=[C]O	429.5
C-Cl	C=C(Oc1[c]c(O)ccn1)C(=O)O + [Cl]	413.8
O-H	C=C(Oc1nccc([O])c1Cl)C(=O)O + [H]	402.7
C-O	C=[C]C(=O)O + [O]c1nccc(O)c1Cl	357.7
C-O	C=C([O])C(=O)O + Oc1ccn[c]c1Cl	331.4

**OCc1cccc(C=CCS)c1**

bond	radicals formed	bond dissociation enthalpy (kJ/mol)
C-C	OCc1c[c]ccc1 + [CH]=CCS	489.5
C-H	OCc1[c]ccc(C=CCS)c1 + [H]	473.0
C-H	OCc1c[c]cc(C=CCS)c1 + [H]	471.1
C-H	OCc1cc[c]c(C=CCS)c1 + [H]	470.0
C-H	OCc1[c]c(C=CCS)ccc1 + [H]	469.2
C-H	OCc1cccc(C=[C]CS)c1 + [H]	458.6
O-H	[O]Cc1cccc(C=CCS)c1 + [H]	439.3
C-H	OCc1cccc([C]=CCS)c1 + [H]	436.5
C-C	[CH2]O + SCC=Cc1c[c]ccc1	414.6
C-C	[CH]=Cc1cccc(CO)c1 + [CH2]S	403.1
S-H	OCc1cccc(C=CC[S])c1 + [H]	366.8
C-H	O[CH]c1cccc(C=CCS)c1 + [H]	353.7
C-O	[OH] + [CH2]c1cccc(C=CCS)c1	341.0
C-H	OCc1cccc(C=C[CH]S)c1 + [H]	330.1
C-S	[CH2]C=Cc1cccc(CO)c1 + [SH]	235.2